Distorted molecules, calculated positions (Å) and forces (kcal/mol/Å, ±0.2). Atoms in the order of the SMILES, hydrogens last

C[S@@](=O)c1ncccc1-c1cccs1:

Energy above the relaxed shape: 196.1 kcal/mol

atom,x (Å),y (Å),z (Å),Fx (kcal/mol/Å),Fy (kcal/mol/Å),Fz (kcal/mol/Å)
C1,-3.001,0.230,1.597,-77.4,-133.4,-77.3
S2,-1.889,0.318,0.057,-37.0,-16.5,102.0
O3,-2.150,1.735,-0.151,16.4,50.5,-42.5
C4,-0.318,0.167,1.145,-49.0,23.3,-527.9
N5,-0.222,0.044,2.241,-217.2,-13.3,240.2
C6,0.763,0.191,2.865,280.6,-41.9,232.0
C7,1.978,-0.150,2.238,7.7,6.9,75.7
C8,1.921,-0.342,0.945,80.8,-11.5,-203.6
C9,0.887,0.002,-0.010,-0.8,40.8,472.6
C10,0.764,-0.194,-1.185,-19.4,-40.4,-397.9
C11,0.195,0.602,-2.281,-31.0,21.5,148.7
C12,0.381,0.126,-3.488,-22.1,-3.8,-149.8
C13,1.259,-0.932,-3.602,-12.7,-19.1,24.5
S14,1.631,-1.544,-2.048,5.1,23.5,12.7
H15,-4.150,0.263,1.173,68.3,18.9,23.1
H16,-3.045,-0.907,1.902,12.4,47.0,0.8
H17,-2.737,0.854,2.382,12.2,30.1,22.9
H18,0.799,0.015,3.996,-9.8,20.6,-30.9
H19,2.892,-0.483,2.750,-13.9,17.6,2.3
H20,2.922,-0.605,0.281,-48.9,4.1,49.3
H21,-0.455,1.453,-1.973,14.7,-13.9,-13.1
H22,-0.261,0.512,-4.410,42.8,-14.9,45.3
H23,1.500,-1.576,-4.424,-1.9,3.7,-9.1

Bond to hydrogen, length, relaxed length, force on H away from its neighbour:
C1–H15 1.225 1.088 -71.5
C1–H16 1.178 1.088 -45.6
C1–H17 1.037 1.086 38.6
C6–H18 1.145 1.081 -34.0
C7–H19 1.099 1.081 -15.8
C8–H20 1.230 1.081 -67.3
C11–H21 1.114 1.080 -22.8
C12–H22 1.188 1.079 -63.1
C13–H23 1.072 1.077 4.3

COC(=O)CC(=O)B(O)O:

Energy above the relaxed shape: 202.2 kcal/mol

atom,x (Å),y (Å),z (Å),Fx (kcal/mol/Å),Fy (kcal/mol/Å),Fz (kcal/mol/Å)
C1,-2.601,-0.641,1.519,76.3,-59.4,106.7
O2,-2.021,0.335,0.780,25.7,28.7,-78.4
C3,-0.772,0.118,0.443,59.9,-41.5,244.1
O4,-0.072,-0.569,1.508,-66.0,53.9,-148.9
C5,-0.108,1.120,-0.311,176.1,-150.2,52.9
C6,0.916,0.401,-1.219,-34.8,93.7,-179.1
O7,0.793,0.788,-2.580,14.3,-49.4,152.0
B8,2.223,-0.420,-0.971,-171.2,24.0,275.1
O9,2.371,-0.844,0.431,243.8,-16.9,-275.9
O10,3.026,-0.719,-1.783,141.8,-38.5,-291.6
H11,-2.181,-1.702,1.122,-39.1,54.9,36.1
H12,-2.394,-0.384,2.803,3.3,-30.7,-83.8
H13,-3.549,-0.322,1.511,-94.4,-8.8,-13.3
H14,-0.553,1.754,-0.769,-161.5,141.6,-158.6
H15,0.402,1.941,0.167,26.7,-16.1,47.0
H16,1.790,-0.775,0.995,-227.6,34.4,196.3
H17,2.705,-0.448,-2.888,26.9,-19.9,119.5

Bond to hydrogen, length, relaxed length, force on H away from its neighbour:
C1–H11 1.208 1.086 -73.7
C1–H12 1.326 1.086 -86.6
C1–H13 1.000 1.083 86.8
C5–H14 0.900 1.084 260.4
C5–H15 1.078 1.093 21.2
O9–H16 0.813 0.969 301.9
O10–H17 1.182 0.963 -123.6

CS(=O)(=O)[C@@H]1CC1=O:

Energy above the relaxed shape: 32.4 kcal/mol

atom,x (Å),y (Å),z (Å),Fx (kcal/mol/Å),Fy (kcal/mol/Å),Fz (kcal/mol/Å)
C1,-0.073,-1.545,1.299,0.2,-0.4,-0.2
S2,-0.341,-1.002,-0.356,-3.8,10.3,0.6
O3,-1.602,-1.509,-0.804,-0.8,-3.8,-0.7
O4,0.852,-1.254,-1.110,2.2,-1.7,-0.4
C5,-0.469,0.744,-0.173,28.8,9.7,16.1
C6,0.256,1.602,-1.269,24.0,1.8,44.0
C7,0.861,1.558,0.190,-341.3,-122.0,-358.4
O8,1.576,1.821,0.913,292.3,106.7,297.5
H9,0.031,-2.626,1.249,0.2,-0.7,0.5
H10,0.837,-1.085,1.676,-0.4,-0.8,0.0
H11,-0.935,-1.276,1.902,-0.1,0.2,0.1
H12,-1.423,1.085,0.207,-0.9,-0.3,-0.6
H13,-0.255,2.493,-1.601,-0.5,0.4,0.3
H14,0.782,1.029,-2.023,0.0,0.6,1.0

Bond to hydrogen, length, relaxed length, force on H away from its neighbour:
C1–H9 1.087 1.087 0.7
C1–H10 1.087 1.087 -0.7
C1–H11 1.086 1.086 0.2
C5–H12 1.082 1.082 0.5
C6–H13 1.079 1.079 0.5
C6–H14 1.083 1.083 -1.0

O=C([SiH3])C1CC1:

Energy above the relaxed shape: 10.9 kcal/mol

atom,x (Å),y (Å),z (Å),Fx (kcal/mol/Å),Fy (kcal/mol/Å),Fz (kcal/mol/Å)
O1,0.871,1.395,0.763,-12.8,-114.9,-25.5
C2,0.649,0.111,0.428,29.0,151.8,41.6
Si3,1.944,-1.101,0.990,6.4,-11.6,1.4
C4,-0.524,-0.163,-0.335,-16.9,-27.0,-14.7
C5,-1.791,0.636,-0.097,-0.3,3.0,-0.3
C6,-1.028,0.842,-1.351,-0.3,3.1,0.7
H7,2.707,-0.588,2.135,-2.0,1.6,-0.9
H8,1.249,-2.357,1.338,1.5,-1.4,0.8
H9,2.836,-1.361,-0.157,0.2,-0.1,0.2
H10,-0.630,-1.212,-0.567,-7.3,-1.2,-4.6
H11,-1.712,1.401,0.660,1.3,-0.4,0.0
H12,-2.722,0.092,-0.139,0.4,-1.0,0.0
H13,-1.426,0.444,-2.271,0.3,-1.1,0.2
H14,-0.442,1.746,-1.428,0.5,-0.8,1.0

Bond to hydrogen, length, relaxed length, force on H away from its neighbour:
Si3–H7 1.468 1.468 -1.2
Si3–H8 1.477 1.477 0.7
Si3–H9 1.476 1.476 0.0
C4–H10 1.080 1.080 2.9
C5–H11 1.079 1.079 -0.2
C5–H12 1.079 1.079 0.2
C6–H13 1.079 1.079 0.1
C6–H14 1.080 1.080 -0.5

C=C[C@@H](F)O/C=C/[S@@](C)=O:

Energy above the relaxed shape: 8.7 kcal/mol

atom,x (Å),y (Å),z (Å),Fx (kcal/mol/Å),Fy (kcal/mol/Å),Fz (kcal/mol/Å)
C1,1.920,-2.632,2.339,1.1,1.9,-1.1
C2,0.789,-2.461,1.660,113.7,94.6,-11.6
C3,0.594,-1.314,0.736,2.9,1.0,0.5
F4,0.461,-1.785,-0.560,-0.2,-0.1,0.2
O5,-0.572,-0.649,1.096,0.1,-0.4,-0.1
C6,-0.807,0.550,0.499,-0.7,0.6,0.2
C7,-0.146,1.084,-0.527,0.4,-0.3,0.1
S8,-0.605,2.721,-1.024,-0.3,0.3,0.0
C9,-1.181,2.273,-2.667,-0.3,-0.1,-0.1
O10,-1.807,3.099,-0.244,0.2,-0.1,-0.1
H11,2.055,-3.471,3.004,-0.2,0.0,0.0
H12,2.739,-1.933,2.244,0.5,-0.2,0.5
H13,0.056,-3.065,1.732,-117.4,-97.4,11.9
H14,1.441,-0.624,0.735,-0.3,0.3,-0.3
H15,-1.631,1.077,0.958,0.3,-0.2,-0.2
H16,0.670,0.619,-1.060,-0.1,0.0,0.0
H17,-2.015,1.584,-2.554,0.2,0.1,-0.1
H18,-0.365,1.816,-3.223,0.0,0.0,0.0
H19,-1.500,3.192,-3.154,0.0,-0.1,0.1

Bond to hydrogen, length, relaxed length, force on H away from its neighbour:
C1–H11 1.079 1.079 0.0
C1–H12 1.081 1.081 0.2
C2–H13 0.953 1.081 153.0
C3–H14 1.092 1.092 0.0
C6–H15 1.080 1.080 -0.4
C7–H16 1.080 1.080 -0.1
C9–H17 1.088 1.088 -0.2
C9–H18 1.088 1.088 0.0
C9–H19 1.088 1.088 -0.1

CC(=O)N[C@H]1C=C[C@H](N)C=C1:

Energy above the relaxed shape: 12.6 kcal/mol

atom,x (Å),y (Å),z (Å),Fx (kcal/mol/Å),Fy (kcal/mol/Å),Fz (kcal/mol/Å)
C1,2.587,2.609,1.475,-19.8,-62.7,-0.5
C2,1.969,1.864,0.254,8.8,-9.3,79.1
O3,2.145,2.249,-0.851,5.2,18.8,-60.5
N4,1.269,0.726,0.557,-0.7,2.3,52.2
C5,0.550,0.010,-0.448,-0.6,-19.6,-32.6
C6,0.534,-1.480,-0.102,37.3,68.0,-13.8
C7,-0.569,-2.129,0.036,-47.3,-48.0,-2.5
C8,-1.935,-1.613,-0.182,-51.3,16.6,15.2
N9,-2.688,-2.392,-1.199,37.0,-23.9,61.9
C10,-1.957,-0.141,-0.495,22.0,-0.2,0.1
C11,-0.837,0.571,-0.641,2.9,15.5,-6.0
H12,3.601,2.822,1.284,24.7,7.6,-8.7
H13,2.042,3.479,1.633,-19.3,38.0,4.0
H14,2.527,2.005,2.398,0.5,4.6,-9.7
H15,1.017,0.519,1.560,12.3,11.8,-42.0
H16,1.131,0.165,-1.408,-12.8,-3.8,22.7
H17,1.492,-1.925,0.031,11.2,-8.0,2.5
H18,-0.536,-3.183,0.225,0.6,-11.4,5.5
H19,-2.551,-1.752,0.751,16.6,0.3,-13.0
H20,-3.620,-2.120,-1.238,-40.5,14.5,-0.3
H21,-2.269,-2.233,-2.047,23.0,8.2,-59.4
H22,-2.895,0.357,-0.645,-10.8,-1.3,-0.1
H23,-0.880,1.643,-0.925,0.8,-17.9,6.1

Bond to hydrogen, length, relaxed length, force on H away from its neighbour:
C1–H12 1.054 1.086 26.9
C1–H13 1.039 1.089 42.6
C1–H14 1.105 1.087 -10.6
N4–H15 1.055 1.005 -45.2
C5–H16 1.133 1.092 -26.3
C6–H17 1.065 1.083 13.7
C7–H18 1.071 1.083 12.2
C8–H19 1.127 1.094 -19.9
N9–H20 0.972 1.012 42.9
N9–H21 0.959 1.013 63.9
C10–H22 1.073 1.085 8.9
C11–H23 1.110 1.084 -18.9